# Conformers (computed, isolated molecules, atoms numbered as in the SMILES, hydrogens last, from a machine-learned potential, ±0.004 eV)

## O=C[C@@H]1CCC(=O)[C@@H](Cl)C1

conformer	shape	ΔE (eV)
1	O1-C2-C3-C4 122°	0.000
2	O1-C2-C3-C4 -122°	0.055
3	O1-C2-C3-C4 124°	0.057
4	O1-C2-C3-C4 -5°	0.063
5	O1-C2-C3-C4 119°	0.147

## O=C[C@@H]1CCC(=O)[C@H](Cl)C1

conformer	shape	ΔE (eV)
1	O1-C2-C3-C4 -14°	0.000
2	O1-C2-C3-C4 0°	0.059
3	O1-C2-C3-C4 -119°	0.083
4	O1-C2-C3-C4 -171°	0.103

## CN1C[C@@](C(=O)O)([Si](C)(C)C)[C@@H]2COCC[C@@H]21

conformer	shape	ΔE (eV)
1	C3-C4-C5-O6 14°; C4-C5-O7-H23 -178°; C3-C4-Si8-C9 -62°; C4 on C12 equatorial; N2 on C17 axial	0.000
2	C3-C4-C5-O6 148°; C4-C5-O7-H23 -3°; C3-C4-Si8-C9 165°; hydrogen bond O7-H···N2 1.77 Å	0.016
3	C3-C4-C5-O6 153°; C4-C5-O7-H23 -7°; C3-C4-Si8-C9 -73°; hydrogen bond O7-H···N2 1.79 Å	0.107
4	C3-C4-C5-O6 -161°; C4-C5-O7-H23 176°; C3-C4-Si8-C9 47°	0.157

## CN1C[C@@](C(=O)O)([Si](C)(C)C)[C@@H]2COCC[C@H]21

conformer	shape	ΔE (eV)
1	C3-C4-C5-O6 12°; C4-C5-O7-H23 -178°; C3-C4-Si8-C9 44°; C4 on C12 equatorial; N2 on C17 equatorial	0.000
2	C3-C4-C5-O6 -159°; C4-C5-O7-H23 175°; C3-C4-Si8-C9 164°; C4 on C12 equatorial; N2 on C17 equatorial	0.004
3	C3-C4-C5-O6 4°; C4-C5-O7-H23 -179°; C3-C4-Si8-C9 -75°; C4 on C12 equatorial; N2 on C17 equatorial	0.191
4	C3-C4-C5-O6 6°; C4-C5-O7-H23 0°; C3-C4-Si8-C9 -73°; C4 on C12 equatorial; N2 on C17 equatorial	0.234

## CN1C[C@@](C(=O)O)([Si](C)(C)C)[C@H]2COCC[C@H]21

conformer	shape	ΔE (eV)
1	C3-C4-C5-O6 17°; C4-C5-O7-H23 -179°; C3-C4-Si8-C9 -78°; C4 on C12 equatorial; N2 on C17 axial	0.000
2	C3-C4-C5-O6 -158°; C4-C5-O7-H23 176°; C3-C4-Si8-C9 164°; C4 on C12 equatorial; N2 on C17 axial	0.029
3	C3-C4-C5-O6 14°; C4-C5-O7-H23 -179°; C3-C4-Si8-C9 166°	0.087
4	C3-C4-C5-O6 -161°; C4-C5-O7-H23 177°; C3-C4-Si8-C9 -75°	0.104
5	C3-C4-C5-O6 30°; C4-C5-O7-H23 -178°; C3-C4-Si8-C9 -171°	0.164

## O[C@@H](COc1ncon1)[C@@H]1C[C@@H]2NCO[C@@H]2CCO1

conformer	shape	ΔE (eV)
1	H20-O1-C2-C3 52°; O1-C2-C3-O4 -61°; C2-C3-O4-C5 177°; C3-O4-C5-N6 -176°; O1-C2-C10-C11 51°	0.000
2	H20-O1-C2-C3 -78°; O1-C2-C3-O4 178°; C2-C3-O4-C5 80°; C3-O4-C5-N6 178°; O1-C2-C10-C11 65°; hydrogen bond O1-H···O19 2.21 Å	0.001
3	H20-O1-C2-C3 -163°; O1-C2-C3-O4 -72°; C2-C3-O4-C5 177°; C3-O4-C5-N6 2°; O1-C2-C10-C11 167°; hydrogen bond O1-H···O19 2.06 Å	0.018
4	H20-O1-C2-C3 -163°; O1-C2-C3-O4 179°; C2-C3-O4-C5 78°; C3-O4-C5-N6 8°; O1-C2-C10-C11 170°; hydrogen bond O1-H···O19 2.06 Å; hydrogen bond N13-H···O19 2.16 Å	0.030
5	H20-O1-C2-C3 -80°; O1-C2-C3-O4 -180°; C2-C3-O4-C5 79°; C3-O4-C5-N6 4°; O1-C2-C10-C11 65°; hydrogen bond O1-H···O19 2.19 Å	0.044